Calculated electron affinities of radicals (isolated molecules, 298.15 K, ±0.02 eV)

radical: anion, electron affinity (eV)
Nc1ccc2cc([O])oc2c1: Nc1ccc2cc([O-])oc2c1, 2.015
[CH2]C(=O)OOCc1ccc(N)cc1: [CH2-]C(=O)OOCc1ccc(N)cc1, 2.090
CC(=O)OOCc1ccc([NH])cc1: CC(=O)OOCc1ccc([NH-])cc1, 2.132